Computed bond lengths and angles of C#Cc1cccc(-c2ccccc2)n1 (isolated molecules, atoms numbered as in the SMILES, hydrogens last)

bond     length (Å)
C1#C2    1.206
C2-C3    1.436
C3:C4    1.395
C4:C5    1.386
C5:C6    1.386
C6:C7    1.399
C7-C8    1.481
C8:C9    1.397
C9:C10   1.388
C10:C11  1.391
C11:C12  1.390
C12:C13  1.390
C7:N14   1.338
N14:C3   1.339
C13:C8   1.396

angle      value (degrees)
C1-C2-C3   178.8
C2-C3-C4   119.9
C2-C3-N14  116.8
C4-C3-N14  123.3
C3-C4-C5   118.0
C4-C5-C6   119.1
C5-C6-C7   119.1
C6-C7-C8   121.6
C6-C7-N14  122.0
C8-C7-N14  116.3
C7-C8-C9   119.6
C7-C8-C13  121.4
C9-C8-C13  119.0
C8-C9-C10  120.4